Calculated electron affinities of radicals (isolated molecules, 298.15 K, from a machine-learned potential, ±2 kJ/mol)

{"radical": "C=CC1CCCC(N(C)C)[N]1", "anion": "C=CC1CCCC(N(C)C)[N-]1", "electron_affinity_kj_per_mol": 117.4}
{"radical": "CC(=O)C1CCC[C](C#N)N1", "anion": "CC(=O)C1CCC[C-](C#N)N1", "electron_affinity_kj_per_mol": 120.8}
{"radical": "C=CC1CCCC(c2ccccc2)[N]1", "anion": "C=CC1CCCC(c2ccccc2)[N-]1", "electron_affinity_kj_per_mol": 129.2}
{"radical": "C=CC1CCCC(OC)[N]1", "anion": "C=CC1CCCC(OC)[N-]1", "electron_affinity_kj_per_mol": 129.5}
{"radical": "[CH2]C(=O)OC1CCCC(C=C)N1", "anion": "C=CC1CCCC(OC([CH2-])=O)N1", "electron_affinity_kj_per_mol": 188.7}
{"radical": "CC(=O)C1CCCC(C#N)[N]1", "anion": "CC(=O)C1CCCC(C#N)[N-]1", "electron_affinity_kj_per_mol": 195.9}
{"radical": "C=CC1CCCC([S])N1", "anion": "C=CC1CCCC([S-])N1", "electron_affinity_kj_per_mol": 219.3}
{"radical": "[CH2]C(=O)C1CCCC(C#N)N1", "anion": "[CH2-]C(=O)C1CCCC(C#N)N1", "electron_affinity_kj_per_mol": 233.5}